Heart of single atoms of Si, Si20, computed

Start (Å):
Si (0.09, 2.05, -0.04); Si (0.92, 3.84, -0.07); Si (2.59, 4.85, 0.07); Si (4.48, 4.64, 0.04); Si (5.98, 3.32, -0.02); Si (6.47, 1.53, -0.03); Si (5.89, -0.35, -0.02); Si (4.63, -1.89, -0.02); Si (3.22, -3.15, 0.03); Si (1.71, -4.48, 0.03); Si (0.47, -6.00, 0.02); Si (-1.71, -4.60, -0.04); Si (-3.17, -3.22, 0.09); Si (-4.61, -1.80, -0.05); Si (-5.79, -0.22, 0.01); Si (-6.54, 1.51, -0.04); Si (-5.99, 3.40, -0.11); Si (-4.56, 4.58, 0.00); Si (-2.52, 4.89, 0.02); Si (-0.83, 3.78, -0.11)

Relaxed: Si20
Energy released: 3215 kJ/mol, ±2%

Relaxed positions (Å):
Si (-0.42, 2.32, -0.09); Si (1.70, 1.41, 0.24); Si (4.03, 1.67, 0.03); Si (2.69, 1.47, -2.11); Si (3.63, -0.54, -1.33); Si (5.67, -0.18, -0.20); Si (3.84, -0.50, 1.20); Si (0.90, -0.41, 1.46); Si (2.42, -2.02, 2.33); Si (2.07, -1.99, -0.06); Si (0.79, -3.15, -1.66); Si (-0.08, -1.16, -1.01); Si (-1.18, 0.19, 0.56); Si (0.36, 1.08, -1.95); Si (-3.41, 0.92, 0.65); Si (-5.70, 0.85, 0.94); Si (-4.95, 2.30, -0.79); Si (-4.56, 2.88, 1.66); Si (-4.41, 4.53, -0.11); Si (-2.67, 3.02, 0.01)

---

Pair of linked rings of single atoms of Al, Cl and H, Al8H8Cl8

Start (Å):
Cl 3.23 -0.08 -0.02
H 2.73 1.59 0.03
Al 1.55 2.69 0.05
Cl -0.09 3.11 -0.01
H -1.64 2.80 0.04
Al -2.76 1.60 0.01
Cl -3.02 0.05 0.06
H -2.75 -1.52 -0.10
Al -1.53 -2.79 -0.00
Cl -0.01 -3.19 0.08
H 1.46 -2.62 -0.01
Al 2.70 -1.60 -0.06
Cl 6.54 0.02 -0.08
H 5.84 0.03 1.56
Al 4.83 0.06 2.71
Cl 3.23 -0.09 3.13
H 1.51 -0.10 2.71
Al 0.55 -0.09 1.48
Cl 0.25 0.00 0.11
H 0.47 0.11 -1.41
Al 1.61 -0.02 -2.86
Cl 3.35 -0.04 -3.16
H 4.91 0.01 -2.66
Al 5.87 -0.05 -1.55

Relaxed: Al6H6Cl6 and Al2H2Cl2
Energy released: 1568 kcal/mol, ±2%

Relaxed positions (Å):
Cl (5.28, -0.34, 1.10); H (-0.34, 3.64, -1.49); Al (-0.68, 3.85, 0.14); Cl (-1.94, 2.18, 0.62); H (-0.15, -0.12, -0.05); Al (-1.89, -0.83, -0.09); Cl (-1.27, -0.51, -2.56); H (1.69, -0.78, -1.65); Al (0.48, 0.33, -1.53); Cl (1.21, -3.00, 0.63); H (2.30, -0.17, 0.56); Al (3.30, -0.72, -0.79); Cl (2.64, -4.27, -2.33); H (3.02, -1.68, 2.51); Al (4.25, -0.55, 2.99); Cl (2.88, 1.09, 3.23); H (0.37, -0.72, 2.54); Al (1.64, -1.12, 1.74); Cl (1.47, 3.27, 0.57); H (2.00, 3.73, -2.58); Al (1.19, 2.74, -1.69); Cl (3.87, 1.16, -1.64); H (4.20, -4.03, 0.43); Al (3.32, -3.25, -0.61)

Heated to 2200 K, 1.5 ps at each temperature: 2 AlH2Cl, 4 AlHCl and 2 AlCl

---

Pair of linked rings of single atoms of S and Zn, Zn8S16

Start (Å):
S (3.96, 0.04, 0.09); Zn (3.15, 1.90, -0.06); Zn (1.70, 3.14, 0.09); S (-0.01, 3.64, -0.02); S (-1.91, 3.44, -0.09); S (-3.23, 1.83, 0.08); S (-3.72, 0.01, 0.02); S (-3.17, -1.79, 0.05); S (-1.95, -3.31, 0.04); S (0.03, -3.69, -0.06); S (1.73, -3.08, -0.00); S (3.16, -1.90, -0.02); Zn (7.77, -0.09, 0.10); S (7.03, -0.08, 1.77); S (5.70, -0.07, 3.24); Zn (3.85, -0.08, 3.66); S (1.95, 0.01, 3.37); Zn (0.65, -0.05, 1.79); S (0.19, 0.03, -0.00); S (0.59, -0.03, -1.86); Zn (1.90, 0.01, -3.33); S (3.93, 0.01, -3.77); Zn (5.75, 0.06, -3.18); Zn (7.03, 0.10, -1.87)

Relaxed: Zn8S16
Energy released: 657 kcal/mol, ±2%

Relaxed positions (Å):
S 3.65 0.85 0.79
Zn 0.89 0.46 2.38
Zn -0.02 1.43 0.43
S 1.38 2.36 -1.23
S -0.22 2.96 -2.42
S -0.61 4.80 -1.78
S -1.80 4.58 -0.01
S -2.10 2.70 0.37
S -0.41 -3.70 -0.85
S 1.61 -3.86 -1.19
S 2.34 -4.33 0.68
S 2.91 -0.81 -0.24
Zn 6.04 0.47 0.72
S 6.98 1.17 2.56
S 6.12 -0.62 3.31
Zn 3.97 -0.37 2.88
S 1.97 -1.23 3.44
Zn 1.88 -2.26 1.39
S -0.57 -2.03 0.33
S -0.80 -0.43 -0.98
Zn 1.34 -0.03 -1.92
S 1.98 -0.56 -3.99
Zn 3.93 -0.83 -3.16
Zn 5.65 -0.65 -1.46

Heated to 2200 K, 1.5 ps at each temperature: Zn6S16 and 2 Zn

---

Pair of linked rings of single atoms of S, S24

Start (Å):
S (3.69, -0.13, -0.00); S (3.15, 1.78, -0.11); S (1.66, 3.02, -0.09); S (-0.04, 3.54, -0.02); S (-1.77, 3.15, 0.06); S (-2.94, 1.74, -0.02); S (-3.42, -0.02, 0.06); S (-3.07, -1.73, -0.07); S (-1.96, -3.13, 0.07); S (0.01, -3.55, 0.07); S (1.74, -2.95, -0.07); S (2.96, -1.67, -0.06); S (7.24, 0.04, 0.03); S (6.60, -0.02, 1.75); S (5.41, 0.03, 3.05); S (3.65, -0.03, 3.53); S (1.77, 0.12, 3.28); S (0.59, -0.04, 1.77); S (0.14, -0.03, 0.04); S (0.61, -0.03, -1.82); S (1.91, -0.07, -3.08); S (3.70, -0.11, -3.43); S (5.37, -0.06, -2.93); S (6.72, 0.11, -1.64)

Relaxed: S12, S5, S4 and S3
Energy released: 37.6 eV, ±2%

Relaxed positions (Å):
S (5.22, -1.52, 0.28); S (4.47, 0.36, 0.29); S (1.45, 2.63, 0.70); S (1.40, 4.35, 1.49); S (-1.35, 4.07, 0.10); S (-0.46, 2.43, -0.27); S (-2.16, -0.81, -0.07); S (-2.66, -2.38, -1.07); S (-2.30, -4.07, -0.27); S (0.88, -2.37, 0.23); S (2.66, -3.62, 0.10); S (3.99, -2.61, -1.00); S (5.26, 0.12, -2.91); S (3.83, -0.13, 4.11); S (3.20, 1.78, 3.58); S (1.29, 1.36, 4.25); S (0.79, -0.13, 2.98); S (2.67, -1.19, 2.83); S (1.40, -0.63, -0.61); S (0.71, -0.64, -2.59); S (2.20, -1.18, -3.77); S (3.32, 0.83, -3.93); S (2.48, 2.01, -2.71); S (5.41, 1.30, -1.35)

Heated to 2200 K, 1.5 ps at each temperature: 3 S5, S3 and 3 S2

---

Stick-man of single atoms of C, H, N and O, C7HN5O5

Start (Å):
C (1.37, 0.16, 0.00); O (0.61, 1.13, 0.07); C (-0.59, 1.06, 0.04); O (-0.64, -1.07, 0.03); H (0.72, -1.04, -0.02); C (-0.02, -2.53, -0.06); O (0.02, -3.93, 0.02); C (-0.10, -5.25, 0.00); O (-3.10, -1.76, -0.03); N (-1.71, -2.02, 0.04); C (1.86, -1.57, 0.06); C (2.98, -1.04, -0.02); N (-2.24, -8.74, 0.03); C (-1.53, -7.75, -0.02); N (-0.87, -6.78, -0.05); N (0.94, -6.71, 0.08); O (1.60, -7.69, -0.04); N (2.18, -8.77, 0.02)

Relaxed: C4HO, CN2, N2O (nitrous oxide), 2 CO and NO
Energy released: 28.7 eV, ±2%

Heated to 2200 K, 1.5 ps at each temperature: C4HO2, CN2, 2 CO (carbon monoxide), NO and N2 (nitrogen)

---

Table of single atoms of Mg and O, Mg11O11

Start (Å):
O (-4.76, -3.21, -0.02); Mg (-2.38, -3.13, -0.03); O (-0.26, -3.07, 0.03); Mg (1.99, -3.18, 0.05); O (4.31, -3.12, 0.06); Mg (4.87, -1.31, 0.18); O (4.74, 0.88, 0.04); Mg (4.82, 3.14, 0.06); O (2.38, 3.15, 0.02); Mg (0.20, 3.17, 0.07); O (-2.10, 3.17, -0.13); Mg (-4.26, 3.17, 0.00); O (-4.78, 1.39, 0.03); Mg (-4.66, -0.94, 0.04); O (-4.73, -3.21, -2.30); Mg (-4.72, -3.07, -4.83); O (-4.81, 3.14, -2.38); Mg (-4.75, 3.23, -4.75); O (4.78, -3.22, -2.29); Mg (4.73, -3.18, -4.74); O (4.77, 3.17, -2.42); Mg (4.68, 3.15, -4.72)

Relaxed: Mg11O11
Energy released: 40.4 eV, ±2%